House of single atoms of Br and K, K8Br8, calculated

Start (Å):
Br (-5.82, -0.01, 0.05); K (-3.14, -0.03, -0.05); Br (-0.40, 0.03, 0.10); K (2.38, 0.01, -0.05); Br (5.06, 0.08, -0.02); K (5.85, 1.97, -0.01); Br (5.91, 4.63, 0.06); K (5.92, 7.42, -0.00); Br (4.11, 9.38, -0.11); K (2.06, 11.54, 0.03); Br (0.25, 13.36, 0.01); K (-1.55, 12.00, 0.09); Br (-3.51, 10.04, 0.02); K (-5.44, 8.03, 0.06); Br (-5.88, 5.42, 0.09); K (-5.93, 2.72, 0.04)

Relaxed: K8Br8
Energy released: 219 kcal/mol, ±2%

Relaxed positions (Å):
Br (-5.61, 0.07, 0.05); K (-3.06, -1.52, 0.02); Br (-0.19, -2.42, -0.03); K (2.74, -1.75, -0.03); Br (5.29, -0.17, -0.01); K (6.95, 2.33, -0.00); Br (7.73, 5.23, -0.00); K (7.05, 8.16, -0.04); Br (5.62, 10.81, -0.06); K (3.10, 12.45, -0.04); Br (0.20, 13.22, -0.01); K (-2.73, 12.53, 0.04); Br (-5.32, 10.99, 0.10); K (-6.93, 8.46, 0.13); Br (-7.79, 5.58, 0.12); K (-7.19, 2.63, 0.07)


Spiral of single atoms of B, B28

Start (Å):
B (-1.30, -0.21, -0.02); B (-1.14, -1.48, -0.01); B (0.05, -2.15, 0.15); B (1.48, -1.82, -0.06); B (2.56, -0.79, -0.00); B (2.84, 0.48, 0.03); B (2.39, 1.99, -0.00); B (1.38, 2.92, -0.02); B (-0.02, 3.44, 0.00); B (-1.30, 3.44, -0.12); B (-2.69, 2.73, -0.01); B (-3.68, 1.68, -0.03); B (-4.17, 0.35, -0.09); B (-4.14, -1.08, 0.01); B (-3.75, -2.67, 0.06); B (-2.82, -3.64, 0.04); B (-1.66, -4.53, -0.11); B (-0.23, -4.81, 0.07); B (1.34, -4.82, 0.03); B (2.73, -4.46, 0.01); B (3.82, -3.64, 0.03); B (4.82, -2.56, 0.02); B (5.50, -1.17, 0.09); B (5.64, 0.28, 0.05); B (5.63, 1.64, -0.05); B (4.99, 3.03, 0.00); B (4.17, 4.32, -0.00); B (3.20, 5.35, -0.04)

Relaxed: B28
Energy released: 35.8 eV, ±2%